Binding of pairs of molecules (computed, isolated molecules, best geometry found, against the relaxed molecules far apart, from a machine-learned potential, ±0.1 kcal/mol)

pair: interaction energy (kcal/mol)
Cl with C#N: -4.6
OCP with N#Cc1ccccc1: -6.0
OCCO with FF: -1.7
C#C/N=C/C=C with CC(C)=O: -5.0
C=CC(=O)CO with CC=O: -5.0
C#CC1=CCC1 with CBr: -3.6

5
Cl and C#N, interaction energy -4.6 kcal/mol
Cl 1.20 2.53 0.92
H 0.68 1.42 0.52
C -0.64 -1.34 -0.49
N -0.16 -0.36 -0.13
H -1.08 -2.25 -0.83

21
OCP and N#Cc1ccccc1, interaction energy -6.0 kcal/mol
O -0.59 -1.82 1.20
C -1.15 -2.78 2.07
P -1.85 -4.30 1.28
H -1.25 -1.59 0.54
H -0.36 -3.09 2.75
H -1.95 -2.34 2.68
H -2.63 -3.62 0.32
H -0.77 -4.52 0.39
N -2.12 -0.30 -1.01
C -1.20 0.41 -0.99
C -0.04 1.25 -0.92
C 0.05 2.38 -1.73
C 1.18 3.18 -1.65
C 2.21 2.85 -0.78
C 2.11 1.72 0.02
C 0.99 0.91 -0.04
H -0.76 2.63 -2.40
H 1.25 4.06 -2.27
H 3.09 3.48 -0.72
H 2.92 1.46 0.70
H 0.89 0.02 0.57

12
OCCO and FF, interaction energy -1.7 kcal/mol
O 0.65 -1.92 0.36
C 0.46 -1.13 -0.81
C 0.13 0.26 -0.33
O -1.06 0.27 0.44
H 0.66 -2.84 0.12
H -0.37 -1.52 -1.40
H 1.36 -1.11 -1.42
H -0.03 0.92 -1.18
H 0.97 0.65 0.26
H -0.95 -0.41 1.11
F -0.99 2.73 1.25
F -0.83 4.09 1.60